Geometry and vibrations (calculated, gas phase, Å, at the energy minimum)

**C[C@H]1CC[C@@H]1/C=N/c1cncnc1C#C[C@H]1CCCCS1, C17H21N3S**

Harmonic vibrations (cm^-1): 19, 27, 37, 41, 56, 72, 86, 106, 128, 145, 179, 191, 220, 238, 250, 267, 305, 327, 344, 360, 364, 380, 415, 454, 484, 494, 505, 550, 575, 590, 606, 618, 676, 699, 720, 726, 788, 794, 811, 826, 835, 868, 903, 906, 925, 937, 943, 952, 963, 974, 980, 999, 1005, 1025, 1048, 1087, 1108, 1111, 1135, 1142, 1147, 1157, 1172, 1174, 1195, 1212, 1226, 1237, 1250, 1262, 1265, 1270, 1280, 1284, 1296, 1311, 1328, 1339, 1375, 1375, 1388, 1389, 1399, 1403, 1419, 1438, 1469, 1470, 1479, 1488, 1490, 1500, 1502, 1506, 1511, 1564, 1610, 1702, 2289, 3022, 3031, 3032, 3035, 3038, 3038, 3045, 3051, 3057, 3062, 3078, 3082, 3085, 3093, 3098, 3101, 3110, 3119, 3143, 3180, 3196
Zero-point energy: 9.558 eV
Entropy at 298.15 K (vibrations below 60 cm^-1 counted as 60): 614.2 J/(mol K)
Rotational constants (GHz): 0.298, 0.230, 0.142

42
C[C@H]1CC[C@@H]1/C=N/c1cncnc1C#C[C@H]1CCCCS1
C -0.291 1.496 2.991
C 0.860 0.547 2.758
C 1.966 0.406 3.826
C 2.024 -1.105 3.518
C 0.617 -0.989 2.909
C 0.279 -1.712 1.661
N 1.139 -2.409 1.029
C 0.764 -2.942 -0.212
C 0.938 -4.301 -0.464
N 0.638 -4.865 -1.629
C 0.179 -4.037 -2.573
N 0.004 -2.726 -2.472
C 0.297 -2.168 -1.285
C 0.133 -0.751 -1.166
C -0.009 0.443 -1.037
C -0.247 1.878 -0.943
C 0.121 2.603 -2.243
C -0.717 2.145 -3.431
C -2.212 2.380 -3.230
C -2.752 1.642 -2.015
S -1.982 2.199 -0.476
H -1.065 1.381 2.231
H 0.049 2.533 2.969
H -0.744 1.315 3.967
H 1.319 0.720 1.781
H 1.558 0.594 4.820
H 2.873 0.991 3.695
H 2.154 -1.794 4.348
H 2.751 -1.335 2.742
H -0.163 -1.149 3.658
H -0.737 -1.581 1.275
H 1.330 -4.940 0.318
H -0.070 -4.483 -3.526
H 0.334 2.287 -0.115
H 1.179 2.426 -2.448
H -0.015 3.673 -2.077
H -0.382 2.672 -4.325
H -0.539 1.081 -3.605
H -2.754 2.040 -4.116
H -2.407 3.448 -3.115
H -2.599 0.566 -2.112
H -3.818 1.822 -1.880

**C#Cc1cc2cccc(N)c2[nH]1, C10H8N2**

Harmonic vibrations (cm^-1): 90, 118, 180, 218, 247, 255, 287, 386, 422, 445, 466, 552, 556, 567, 581, 596, 612, 665, 681, 737, 745, 758, 794, 826, 877, 887, 966, 999, 1038, 1082, 1140, 1169, 1196, 1230, 1302, 1334, 1366, 1396, 1436, 1477, 1537, 1576, 1635, 1666, 1676, 2168, 3172, 3190, 3206, 3261, 3462, 3524, 3624, 3677
Zero-point energy: 4.219 eV
Entropy at 298.15 K (vibrations below 60 cm^-1 counted as 60): 405.2 J/(mol K)
Rotational constants (GHz): 2.109, 0.666, 0.507

20
C#Cc1cc2cccc(N)c2[nH]1
C -4.099 -1.498 -1.326
C -3.053 -0.959 -1.056
C -1.824 -0.339 -0.721
C -1.398 0.949 -0.937
C -0.090 1.063 -0.372
C 0.831 2.116 -0.244
C 2.015 1.867 0.418
C 2.321 0.592 0.934
C 1.439 -0.467 0.811
N 1.670 -1.749 1.345
C 0.227 -0.198 0.166
N -0.826 -1.045 -0.072
H -5.023 -1.961 -1.569
H -1.965 1.711 -1.441
H 0.613 3.096 -0.645
H 2.739 2.660 0.538
H 3.269 0.432 1.431
H 2.603 -1.842 1.717
H 1.512 -2.483 0.669
H -0.963 -1.943 0.355

**CC(C)(C)[C@H]1O[C@H]1Cc1ccccc1, C13H18O**

Harmonic vibrations (cm^-1): 22, 42, 67, 112, 165, 202, 231, 246, 276, 283, 317, 337, 356, 365, 395, 404, 409, 480, 519, 570, 615, 628, 709, 738, 744, 819, 823, 851, 859, 915, 951, 956, 966, 976, 980, 988, 1005, 1019, 1035, 1051, 1060, 1065, 1104, 1140, 1172, 1175, 1203, 1218, 1232, 1248, 1263, 1291, 1314, 1345, 1348, 1368, 1399, 1401, 1417, 1435, 1483, 1486, 1489, 1493, 1501, 1505, 1513, 1518, 1534, 1538, 1631, 1654, 3023, 3027, 3036, 3039, 3073, 3098, 3100, 3104, 3108, 3109, 3113, 3132, 3136, 3168, 3178, 3188, 3196, 3208
Zero-point energy: 7.625 eV
Entropy at 298.15 K (vibrations below 60 cm^-1 counted as 60): 480.3 J/(mol K)
Rotational constants (GHz): 1.222, 0.445, 0.408

32
CC(C)(C)[C@H]1O[C@H]1Cc1ccccc1
C -0.773 0.122 1.920
C 0.449 0.986 1.608
C 1.658 0.096 1.340
C 0.763 1.888 2.804
C 0.078 1.911 0.465
O 1.114 2.603 -0.246
C 0.233 1.745 -0.984
C 0.840 0.567 -1.703
C -0.059 -0.644 -1.744
C -1.444 -0.522 -1.874
C -2.259 -1.648 -1.906
C -1.702 -2.919 -1.810
C -0.324 -3.054 -1.686
C 0.487 -1.924 -1.653
H -1.646 0.741 2.137
H -0.579 -0.500 2.794
H -1.016 -0.530 1.080
H 1.429 -0.693 0.627
H 1.959 -0.382 2.273
H 2.500 0.681 0.971
H 1.623 2.522 2.591
H -0.085 2.531 3.044
H 0.990 1.284 3.684
H -0.735 2.577 0.752
H -0.479 2.308 -1.583
H 1.789 0.310 -1.240
H 1.068 0.882 -2.725
H -1.895 0.459 -1.944
H -3.329 -1.532 -2.003
H -2.335 -3.794 -1.831
H 0.120 -4.036 -1.608
H 1.559 -2.036 -1.549

**CC(C)(C)[C@H]1O[C@@H]1Cc1ccccc1, C13H18O**

Harmonic vibrations (cm^-1): 18, 34, 45, 95, 138, 189, 226, 230, 268, 286, 315, 319, 336, 360, 382, 410, 415, 470, 527, 537, 596, 629, 711, 759, 769, 820, 856, 859, 871, 926, 951, 954, 961, 964, 981, 987, 1006, 1019, 1042, 1050, 1052, 1076, 1102, 1120, 1156, 1173, 1198, 1215, 1230, 1248, 1261, 1279, 1319, 1325, 1338, 1362, 1372, 1400, 1401, 1427, 1486, 1487, 1492, 1494, 1497, 1506, 1512, 1513, 1533, 1534, 1633, 1654, 3023, 3027, 3035, 3048, 3082, 3097, 3098, 3102, 3105, 3109, 3115, 3120, 3138, 3170, 3170, 3185, 3195, 3207
Zero-point energy: 7.608 eV
Entropy at 298.15 K (vibrations below 60 cm^-1 counted as 60): 487.6 J/(mol K)
Rotational constants (GHz): 1.325, 0.373, 0.336

32
CC(C)(C)[C@H]1O[C@@H]1Cc1ccccc1
C 0.132 -0.593 -2.366
C -0.269 0.858 -2.106
C 0.266 1.758 -3.219
C -1.788 0.977 -2.042
C 0.387 1.286 -0.813
O -0.014 2.537 -0.236
C -0.269 1.329 0.492
C 0.508 1.129 1.766
C 0.451 -0.315 2.190
C 1.293 -1.257 1.596
C 1.211 -2.601 1.941
C 0.282 -3.023 2.886
C -0.562 -2.094 3.483
C -0.476 -0.749 3.135
H 1.215 -0.692 -2.449
H -0.209 -1.243 -1.559
H -0.310 -0.946 -3.299
H -0.142 1.455 -4.184
H 1.354 1.702 -3.278
H -0.013 2.796 -3.036
H -2.216 0.255 -1.346
H -2.085 1.979 -1.735
H -2.213 0.780 -3.026
H 1.467 1.149 -0.806
H -1.320 1.066 0.545
H 1.538 1.445 1.598
H 0.090 1.767 2.547
H 2.019 -0.932 0.862
H 1.873 -3.317 1.475
H 0.218 -4.068 3.156
H -1.284 -2.413 4.221
H -1.132 -0.028 3.606

**CC(C)c1ccccc1C(F)F, C10H12F2**

Harmonic vibrations (cm^-1): 21, 86, 105, 148, 157, 234, 241, 264, 292, 296, 364, 371, 474, 540, 547, 574, 591, 673, 739, 774, 781, 870, 893, 921, 935, 970, 976, 1006, 1052, 1076, 1085, 1113, 1118, 1143, 1180, 1190, 1236, 1250, 1305, 1324, 1353, 1381, 1402, 1402, 1422, 1429, 1493, 1496, 1498, 1510, 1513, 1537, 1631, 1658, 3034, 3036, 3100, 3102, 3107, 3118, 3120, 3134, 3173, 3180, 3194, 3209
Zero-point energy: 5.402 eV
Entropy at 298.15 K (vibrations below 60 cm^-1 counted as 60): 438.1 J/(mol K)
Rotational constants (GHz): 1.048, 0.929, 0.611

24
CC(C)c1ccccc1C(F)F
C 0.381 -0.166 -2.403
C -0.102 -0.829 -1.113
C 0.557 -2.194 -0.919
C 0.150 0.068 0.081
C 1.461 0.417 0.409
C 1.753 1.238 1.491
C 0.727 1.736 2.283
C -0.584 1.401 1.975
C -0.876 0.578 0.889
C -2.321 0.280 0.640
F -2.716 0.698 -0.597
F -2.576 -1.059 0.692
H 0.157 -0.802 -3.259
H 1.459 -0.003 -2.381
H -0.105 0.797 -2.553
H -1.172 -0.992 -1.208
H 1.641 -2.100 -0.844
H 0.335 -2.843 -1.766
H 0.196 -2.677 -0.012
H 2.274 0.039 -0.197
H 2.781 1.489 1.713
H 0.943 2.375 3.127
H -1.395 1.782 2.583
H -2.968 0.765 1.370